Bonds broken and formed (computed, gas phase, 298.15 K, bond dissociation enthalpies in kJ/mol, machine-learned potential, ±2 kJ/mol):

CSc1cccnc1C(N)=O + N (ammonia) -> CSc1cccnc1N + NC=O (formamide); broken C-C in CSc1cccnc1C(N)=O 391.5, N-H in N (ammonia) 448.6; formed C-N in CSc1cccnc1N 444.1, C-H in NC=O (formamide) 392.6; ΔH 840.1 - 836.7 = 3.4 kJ/mol

CSc1cccnc1C1CC1 + ClCl (chlorine) -> ClCSc1cccnc1C1CC1 + Cl (hydrogen chloride); broken C-H in CSc1cccnc1C1CC1 395.8, Cl-Cl in ClCl (chlorine) 242.0; formed C-Cl in ClCSc1cccnc1C1CC1 320.8, H-Cl in Cl (hydrogen chloride) 431.1; ΔH 637.8 - 751.9 = -114.1 kJ/mol